Computed electron affinities of radicals (isolated molecules, 298.15 K, from a machine-learned potential, ±0.03 eV)

radical: anion, electron affinity (eV)
- [O]C(=O)CC(=O)Nc1cccc(Br)c1: O=C([O-])CC(=O)Nc1cccc(Br)c1, 4.505
- O=C(O)[CH]C(=O)Nc1cccc(Br)c1: O=C(O)[CH-]C(=O)Nc1cccc(Br)c1, 3.289
- O=C(O)CC(=O)[N]c1cccc(Br)c1: O=C(O)CC(=O)[N-]c1cccc(Br)c1, 3.931
- [O]C(=O)CC(=O)Nc1cccc(C2CC2)c1: O=C([O-])CC(=O)Nc1cccc(C2CC2)c1, 4.316
- O=C(O)[CH]C(=O)Nc1cccc(C2CC2)c1: O=C(O)[CH-]C(=O)Nc1cccc(C2CC2)c1, 3.100
- O=C(O)CC(=O)[N]c1cccc(C2CC2)c1: O=C(O)CC(=O)[N-]c1cccc(C2CC2)c1, 3.466
- [O]C(=O)CC(=O)Nc1cccc(CO)c1: O=C([O-])CC(=O)Nc1cccc(CO)c1, 4.434
- O=C(O)[CH]C(=O)Nc1cccc(CO)c1: O=C(O)[CH-]C(=O)Nc1cccc(CO)c1, 3.203
- O=C(O)CC(=O)[N]c1cccc(CO)c1: O=C(O)CC(=O)[N-]c1cccc(CO)c1, 3.651
- [O]Cc1cccc(NC(=O)CC(=O)O)c1: O=C(O)CC(=O)Nc1cccc(C[O-])c1, 2.586
- [O]C(=O)CC(=O)Nc1cccc(F)c1: O=C([O-])CC(=O)Nc1cccc(F)c1, 4.470
- O=C(O)[CH]C(=O)Nc1cccc(F)c1: O=C(O)[CH-]C(=O)Nc1cccc(F)c1, 3.249
- O=C(O)CC(=O)[N]c1cccc(F)c1: O=C(O)CC(=O)[N-]c1cccc(F)c1, 3.706
- [O]C(=O)CC(=O)Nc1cccc(S)c1: O=C([O-])CC(=O)Nc1cccc(S)c1, 4.453
- O=C(O)[CH]C(=O)Nc1cccc(S)c1: O=C(O)[CH-]C(=O)Nc1cccc(S)c1, 3.235
- O=C(O)CC(=O)[N]c1cccc(S)c1: O=C(O)CC(=O)[N-]c1cccc(S)c1, 3.720
- O=C(O)CC(=O)Nc1cccc([S])c1: O=C(O)CC(=O)Nc1cccc([S-])c1, 2.794
- O=C[CH]C(=O)Nc1cccc(-c2ccccc2)c1: O=C[CH-]C(=O)Nc1cccc(-c2ccccc2)c1, 3.256
- O=CCC(=O)[N]c1cccc(-c2ccccc2)c1: O=CCC(=O)[N-]c1cccc(-c2ccccc2)c1, 3.192
- O=C[CH]C(=O)Nc1cccc(C(=O)O)c1: O=C[CH-]C(=O)Nc1cccc(C(=O)O)c1, 3.359
- O=CCC(=O)[N]c1cccc(C(=O)O)c1: O=CCC(=O)[N-]c1cccc(C(=O)O)c1, 3.381
- [O]C(=O)c1cccc(NC(=O)CC=O)c1: O=CCC(=O)Nc1cccc(C(=O)[O-])c1, 3.795
- O=C[CH]C(=O)Nc1cccc(C2CC2)c1: O=C[CH-]C(=O)Nc1cccc(C2CC2)c1, 3.172
- O=CCC(=O)[N]c1cccc(C2CC2)c1: O=CCC(=O)[N-]c1cccc(C2CC2)c1, 3.038